## Bonds broken and formed, calculated (gas phase, 298.15 K, bond dissociation enthalpies in kcal/mol, machine-learned potential, ±0.6 kcal/mol)

CCC1CCCC(C(F)(F)F)O1 + F (hydrogen fluoride) -> FC1CCCC(C(F)(F)F)O1 + CC (ethane): ΔH 5.6 kcal/mol
  broken: C-C in CCC1CCCC(C(F)(F)F)O1 88.8, F-H in F (hydrogen fluoride) 136.3
  formed: C-F in FC1CCCC(C(F)(F)F)O1 118.5, C-H in CC (ethane) 101.0